Enthalpies of homolysis (calculated, isolated molecules, 298.15 K, from a machine-learned potential, ±0.02 eV)

CCCNC(=O)OCC(C)(C)C

{"bond": "C-C", "radicals_formed": "[CH2]C + [CH2]NC(=O)OCC(C)(C)C", "enthalpy_of_homolysis_ev": 3.613}
{"bond": "C-C", "radicals_formed": "[CH2]OC(=O)NCCC + C[C](C)C", "enthalpy_of_homolysis_ev": 3.782}
{"bond": "C-C", "radicals_formed": "CCCNC(=O)OC[C](C)C + [CH3]", "enthalpy_of_homolysis_ev": 3.797}
{"bond": "C-O", "radicals_formed": "CCCNC([O])=O + [CH2]C(C)(C)C", "enthalpy_of_homolysis_ev": 3.916}
{"bond": "C-C", "radicals_formed": "[CH3] + [CH2]CNC(=O)OCC(C)(C)C", "enthalpy_of_homolysis_ev": 3.929}
{"bond": "C-H", "radicals_formed": "CC[CH]NC(=O)OCC(C)(C)C + [H]", "enthalpy_of_homolysis_ev": 4.074}
{"bond": "C-N", "radicals_formed": "[CH2]CC + CC(C)(C)COC([NH])=O", "enthalpy_of_homolysis_ev": 4.172}
{"bond": "C-H", "radicals_formed": "CCCNC(=O)O[CH]C(C)(C)C + [H]", "enthalpy_of_homolysis_ev": 4.273}
{"bond": "C-O", "radicals_formed": "CCCN[C]=O + CC(C)(C)C[O]", "enthalpy_of_homolysis_ev": 4.276}
{"bond": "C-H", "radicals_formed": "C[CH]CNC(=O)OCC(C)(C)C + [H]", "enthalpy_of_homolysis_ev": 4.304}
{"bond": "C-N", "radicals_formed": "CCC[NH] + CC(C)(C)CO[C]=O", "enthalpy_of_homolysis_ev": 4.394}
{"bond": "C-H", "radicals_formed": "[CH2]CCNC(=O)OCC(C)(C)C + [H]", "enthalpy_of_homolysis_ev": 4.399}
{"bond": "C-H", "radicals_formed": "[CH2]C(C)(C)COC(=O)NCCC + [H]", "enthalpy_of_homolysis_ev": 4.441}
{"bond": "N-H", "radicals_formed": "CCC[N]C(=O)OCC(C)(C)C + [H]", "enthalpy_of_homolysis_ev": 4.641}

CCCNC(=O)OCC(C)=O

{"bond": "C-C", "radicals_formed": "[CH2]OC(=O)NCCC + C[C]=O", "enthalpy_of_homolysis_ev": 3.564}
{"bond": "C-O", "radicals_formed": "CCCNC([O])=O + [CH2]C(C)=O", "enthalpy_of_homolysis_ev": 3.578}
{"bond": "C-C", "radicals_formed": "[CH2]C + [CH2]NC(=O)OCC(C)=O", "enthalpy_of_homolysis_ev": 3.650}
{"bond": "C-C", "radicals_formed": "CCCNC(=O)OC[C]=O + [CH3]", "enthalpy_of_homolysis_ev": 3.718}
{"bond": "C-H", "radicals_formed": "CCCNC(=O)O[CH]C(C)=O + [H]", "enthalpy_of_homolysis_ev": 3.895}
{"bond": "C-C", "radicals_formed": "[CH3] + [CH2]CNC(=O)OCC(C)=O", "enthalpy_of_homolysis_ev": 3.938}
{"bond": "C-H", "radicals_formed": "CC[CH]NC(=O)OCC(C)=O + [H]", "enthalpy_of_homolysis_ev": 4.117}
{"bond": "C-H", "radicals_formed": "[CH2]C(=O)COC(=O)NCCC + [H]", "enthalpy_of_homolysis_ev": 4.197}
{"bond": "C-N", "radicals_formed": "[CH2]CC + CC(=O)COC([NH])=O", "enthalpy_of_homolysis_ev": 4.226}
{"bond": "C-H", "radicals_formed": "C[CH]CNC(=O)OCC(C)=O + [H]", "enthalpy_of_homolysis_ev": 4.294}
{"bond": "C-O", "radicals_formed": "CCCN[C]=O + CC(=O)C[O]", "enthalpy_of_homolysis_ev": 4.302}
{"bond": "C-H", "radicals_formed": "[CH2]CCNC(=O)OCC(C)=O + [H]", "enthalpy_of_homolysis_ev": 4.424}
{"bond": "C-N", "radicals_formed": "CCC[NH] + CC(=O)CO[C]=O", "enthalpy_of_homolysis_ev": 4.517}
{"bond": "N-H", "radicals_formed": "CCC[N]C(=O)OCC(C)=O + [H]", "enthalpy_of_homolysis_ev": 4.669}

CCCNC(=O)OCC(F)(F)F

{"bond": "C-C", "radicals_formed": "[CH2]C + [CH2]NC(=O)OCC(F)(F)F", "enthalpy_of_homolysis_ev": 3.645}
{"bond": "C-O", "radicals_formed": "CCCNC([O])=O + [CH2]C(F)(F)F", "enthalpy_of_homolysis_ev": 3.824}
{"bond": "C-C", "radicals_formed": "[CH3] + [CH2]CNC(=O)OCC(F)(F)F", "enthalpy_of_homolysis_ev": 3.936}
{"bond": "C-H", "radicals_formed": "CC[CH]NC(=O)OCC(F)(F)F + [H]", "enthalpy_of_homolysis_ev": 4.098}
{"bond": "C-C", "radicals_formed": "[CH2]OC(=O)NCCC + F[C](F)F", "enthalpy_of_homolysis_ev": 4.198}
{"bond": "C-N", "radicals_formed": "[CH2]CC + [NH]C(=O)OCC(F)(F)F", "enthalpy_of_homolysis_ev": 4.265}
{"bond": "C-H", "radicals_formed": "CCCNC(=O)O[CH]C(F)(F)F + [H]", "enthalpy_of_homolysis_ev": 4.303}
{"bond": "C-H", "radicals_formed": "C[CH]CNC(=O)OCC(F)(F)F + [H]", "enthalpy_of_homolysis_ev": 4.304}
{"bond": "C-O", "radicals_formed": "CCCN[C]=O + [O]CC(F)(F)F", "enthalpy_of_homolysis_ev": 4.329}
{"bond": "C-H", "radicals_formed": "[CH2]CCNC(=O)OCC(F)(F)F + [H]", "enthalpy_of_homolysis_ev": 4.414}
{"bond": "C-N", "radicals_formed": "CCC[NH] + O=[C]OCC(F)(F)F", "enthalpy_of_homolysis_ev": 4.518}
{"bond": "N-H", "radicals_formed": "CCC[N]C(=O)OCC(F)(F)F + [H]", "enthalpy_of_homolysis_ev": 4.713}
{"bond": "C-F", "radicals_formed": "CCCNC(=O)OC[C](F)F + [F]", "enthalpy_of_homolysis_ev": 5.516}

CCCNC(=O)OCCN

{"bond": "C-C", "radicals_formed": "[CH2]OC(=O)NCCC + [CH2]N", "enthalpy_of_homolysis_ev": 3.574}
{"bond": "C-C", "radicals_formed": "[CH2]C + [CH2]NC(=O)OCCN", "enthalpy_of_homolysis_ev": 3.609}
{"bond": "C-N", "radicals_formed": "[CH2]COC(=O)NCCC + [NH2]", "enthalpy_of_homolysis_ev": 3.770}
{"bond": "C-O", "radicals_formed": "CCCNC([O])=O + [CH2]CN", "enthalpy_of_homolysis_ev": 3.895}
{"bond": "C-C", "radicals_formed": "[CH3] + [CH2]CNC(=O)OCCN", "enthalpy_of_homolysis_ev": 3.925}
{"bond": "C-H", "radicals_formed": "CCCNC(=O)OC[CH]N + [H]", "enthalpy_of_homolysis_ev": 3.973}
{"bond": "C-H", "radicals_formed": "CC[CH]NC(=O)OCCN + [H]", "enthalpy_of_homolysis_ev": 4.083}
{"bond": "C-N", "radicals_formed": "[CH2]CC + [NH]C(=O)OCCN", "enthalpy_of_homolysis_ev": 4.176}
{"bond": "C-H", "radicals_formed": "CCCNC(=O)O[CH]CN + [H]", "enthalpy_of_homolysis_ev": 4.257}
{"bond": "C-O", "radicals_formed": "CCCN[C]=O + NCC[O]", "enthalpy_of_homolysis_ev": 4.291}
{"bond": "C-H", "radicals_formed": "C[CH]CNC(=O)OCCN + [H]", "enthalpy_of_homolysis_ev": 4.322}
{"bond": "N-H", "radicals_formed": "CCCNC(=O)OCC[NH] + [H]", "enthalpy_of_homolysis_ev": 4.355}
{"bond": "C-N", "radicals_formed": "CCC[NH] + NCCO[C]=O", "enthalpy_of_homolysis_ev": 4.391}
{"bond": "C-H", "radicals_formed": "[CH2]CCNC(=O)OCCN + [H]", "enthalpy_of_homolysis_ev": 4.394}
{"bond": "N-H", "radicals_formed": "CCC[N]C(=O)OCCN + [H]", "enthalpy_of_homolysis_ev": 4.643}